One bond to hydrogen stretched or pressed, calculated positions (bohr) and forces (hartree/bohr, ±0.00018). Atoms in the order of the SMILES, hydrogens last

molecule                          bond     relaxed length (bohr)  length (bohr)  force on H, away from its neighbour (hartree/bohr)  energy above the relaxed shape (hartree)
C=C(C)[C@@H]1C[C@H]1c1ccc(C)cc1   C1–H14   2.042                  2.247          -0.0543                                             0.0061
C#CCC[C@@H](Cl)C1CC1              C8–H18   2.041                  1.797          0.1290                                              0.0139
C[S@@](=O)[C@H](N)Cc1cccs1        C10–H22  2.035                  2.646          -0.0963                                             0.0395
CC(=O)N/C(O)=C/C(=O)C[Si](C)(C)C  O6–H19   1.921                  2.496          -0.0135                                             0.0127

C=C(C)[C@@H]1C[C@H]1c1ccc(C)cc1

atom x y z Fx Fy Fz
C1 -6.782 -0.048 -1.691 0.0203 -0.0444 0.0075
C2 -5.378 2.047 -1.658 0.0020 -0.0030 0.0007
C3 -6.497 4.626 -2.026 -0.0003 0.0001 -0.0005
C4 -2.596 2.018 -1.259 0.0000 0.0005 0.0004
C5 -0.858 2.112 -3.505 0.0005 0.0000 0.0005
C6 -0.991 -0.240 -1.889 -0.0002 0.0003 -0.0003
C7 1.157 -0.974 -0.245 -0.0001 -0.0009 0.0001
C8 1.739 -3.523 0.093 0.0002 0.0009 0.0000
C9 3.739 -4.267 1.627 -0.0003 -0.0003 0.0001
C10 5.220 -2.493 2.883 0.0004 0.0006 -0.0001
C11 7.338 -3.291 4.598 -0.0005 -0.0005 -0.0001
C12 4.647 0.056 2.534 0.0000 -0.0002 0.0002
C13 2.654 0.805 1.000 0.0006 0.0005 0.0003
H14 -5.878 -2.077 -1.354 -0.0220 0.0490 -0.0082
H15 -8.797 0.048 -2.012 0.0001 -0.0020 0.0002
H16 -8.533 4.533 -2.288 -0.0001 0.0002 -0.0001
H17 -6.099 5.825 -0.395 0.0000 -0.0002 0.0000
H18 -5.655 5.547 -3.670 -0.0003 -0.0003 0.0005
H19 -1.967 3.101 0.366 -0.0001 -0.0003 -0.0004
H20 0.841 3.237 -3.378 -0.0002 -0.0001 -0.0001
H21 -1.719 2.017 -5.353 -0.0001 -0.0001 -0.0003
H22 -1.977 -1.817 -2.735 0.0002 0.0001 0.0000
H23 0.618 -4.940 -0.864 -0.0002 -0.0002 -0.0001
H24 4.150 -6.259 1.847 0.0000 -0.0001 0.0000
H25 8.128 -5.098 4.010 0.0000 0.0001 0.0000
H26 8.851 -1.898 4.608 0.0002 0.0001 0.0000
H27 6.672 -3.505 6.537 0.0001 0.0001 0.0000
H28 5.779 1.476 3.477 -0.0001 0.0000 -0.0002
H29 2.278 2.803 0.774 0.0000 0.0000 -0.0001

C#CCC[C@@H](Cl)C1CC1

atom x y z Fx Fy Fz
C1 -5.593 3.112 -0.896 -0.0004 -0.0002 0.0002
C2 -3.398 3.687 -1.101 0.0007 0.0003 0.0000
C3 -0.712 4.304 -1.303 -0.0004 -0.0002 -0.0003
C4 0.948 2.380 0.071 0.0002 -0.0002 0.0001
C5 0.736 -0.287 -0.957 -0.0001 -0.0003 -0.0001
Cl6 1.873 -0.358 -4.178 0.0000 0.0001 -0.0001
C7 2.170 -2.167 0.588 0.0011 0.0003 0.0010
C8 1.448 -4.897 0.447 0.0939 0.0289 0.0772
C9 0.812 -3.386 2.770 0.0012 0.0003 -0.0001
H10 -7.533 2.634 -0.727 0.0000 0.0000 -0.0001
H11 -0.183 4.382 -3.293 0.0002 0.0000 0.0000
H12 -0.386 6.177 -0.511 -0.0002 0.0001 0.0001
H13 0.407 2.309 2.061 0.0000 0.0000 0.0001
H14 2.917 2.980 -0.025 0.0000 0.0000 0.0000
H15 -1.243 -0.843 -1.085 -0.0001 0.0001 -0.0001
H16 4.152 -1.736 0.840 0.0000 0.0001 0.0003
H17 2.932 -6.287 0.581 0.0011 0.0009 0.0011
H18 0.103 -5.324 -0.665 -0.0969 -0.0304 -0.0795
H19 1.873 -3.744 4.472 -0.0001 0.0003 0.0002
H20 -1.144 -2.874 3.060 0.0000 -0.0001 -0.0001

C[S@@](=O)[C@H](N)Cc1cccs1

atom x y z Fx Fy Fz
C1 2.824 -1.940 2.053 -0.0006 0.0000 -0.0001
S2 3.375 -0.902 -1.131 0.0003 -0.0004 0.0001
O3 5.163 -2.769 -2.250 -0.0003 0.0004 0.0001
C4 0.238 -1.806 -2.510 -0.0001 0.0000 -0.0005
N5 0.621 -2.730 -5.026 0.0001 -0.0002 0.0009
C6 -1.568 0.436 -2.515 0.0000 -0.0001 -0.0002
C7 -2.082 1.484 0.057 0.0006 0.0008 0.0004
C8 -1.017 3.556 1.176 -0.0012 -0.0013 0.0000
C9 -1.787 3.889 3.731 -0.0011 0.0018 0.0054
C10 -3.429 2.055 4.505 -0.0386 -0.0091 0.0773
S11 -4.051 -0.059 2.134 -0.0024 -0.0017 0.0028
H12 1.320 -0.832 2.915 0.0003 -0.0001 0.0000
H13 2.344 -3.940 1.998 0.0000 0.0001 -0.0001
H14 4.586 -1.667 3.072 0.0003 0.0000 0.0000
H15 -0.475 -3.334 -1.319 0.0000 -0.0001 0.0000
H16 1.108 -1.297 -6.198 0.0000 0.0001 -0.0002
H17 2.096 -3.959 -5.023 0.0000 0.0001 -0.0002
H18 -3.309 -0.174 -3.433 -0.0002 -0.0001 -0.0001
H19 -0.757 1.936 -3.680 0.0000 0.0000 0.0002
H20 0.290 4.785 0.202 0.0002 0.0002 0.0002
H21 -1.163 5.415 4.928 0.0002 0.0002 -0.0001
H22 -4.599 1.798 6.864 0.0425 0.0093 -0.0859

CC(=O)N/C(O)=C/C(=O)C[Si](C)(C)C

atom x y z Fx Fy Fz
C1 -2.385 -3.077 9.201 -0.0005 0.0003 0.0003
C2 -2.301 -2.444 6.424 0.0011 -0.0008 -0.0002
O3 -3.732 -0.969 5.424 -0.0007 0.0006 0.0003
N4 -0.400 -3.697 5.140 -0.0065 0.0049 0.0027
C5 0.242 -3.508 2.618 0.0369 -0.0314 0.0005
O6 2.178 -4.986 2.089 -0.0097 0.0155 -0.0252
C7 -0.915 -2.025 0.851 -0.0024 0.0089 -0.0237
C8 0.036 -2.080 -1.693 -0.0311 0.0165 0.0312
O9 1.868 -3.441 -2.318 0.0326 -0.0294 0.0062
C10 -1.138 -0.375 -3.598 0.0041 -0.0041 -0.0013
Si11 0.726 2.669 -3.947 0.0009 0.0021 0.0007
C12 3.854 1.911 -5.370 -0.0004 -0.0002 -0.0001
C13 -1.129 4.802 -6.057 -0.0002 -0.0010 -0.0001
C14 1.140 4.154 -0.776 0.0003 -0.0003 -0.0002
H15 -2.365 -5.113 9.502 0.0001 0.0000 -0.0001
H16 -4.089 -2.273 10.004 0.0000 0.0000 0.0001
H17 -0.743 -2.271 10.146 0.0000 -0.0001 0.0000
H18 0.703 -4.897 6.121 0.0008 -0.0003 -0.0017
H19 2.572 -4.622 -0.349 -0.0261 0.0189 0.0124
H20 -2.491 -0.858 1.372 0.0000 0.0004 -0.0018
H21 -3.078 0.091 -3.076 0.0014 -0.0011 0.0008
H22 -1.128 -1.312 -5.435 -0.0004 0.0003 -0.0005
H23 4.835 0.487 -4.250 0.0003 0.0001 0.0001
H24 3.633 1.160 -7.277 0.0002 0.0001 -0.0001
H25 5.045 3.591 -5.477 -0.0001 -0.0002 0.0000
H26 -1.489 3.914 -7.882 0.0000 0.0002 -0.0001
H27 -2.948 5.286 -5.217 -0.0001 0.0001 0.0000
H28 -0.107 6.558 -6.403 0.0002 0.0002 0.0001
H29 -0.675 4.551 0.117 -0.0002 0.0000 0.0001
H30 2.168 5.934 -0.942 -0.0001 -0.0001 -0.0002
H31 2.202 2.923 0.491 -0.0001 0.0001 -0.0001